Computed positions (nm), a relaxed molecule. Atoms in the order of the SMILES, hydrogens last

CC(=O)O[SiH2]CCl

Bonds of each atom but hydrogen, with their lengths:
C1: C2 0.1496, H8 0.1090, H9 0.1084, H10 0.1087
C2: C1 0.1496, O3 0.1207, O4 0.1348
O3: C2 0.1207
O4: C2 0.1348, Si5 0.1685
Si5: O4 0.1685, C6 0.1866, H11 0.1468, H12 0.1467
C6: Si5 0.1866, Cl7 0.1796, H13 0.1085, H14 0.1087
Cl7: C6 0.1796

Angles: C1–C2–O3 125°, C1–C2–O4 113°, O3–C2–O4 122°, C2–O4–Si5 118°, O4–Si5–C6 112°, Si5–C6–Cl7 105°

atom x y z
C1 -0.1381 -0.0862 -0.2079
C2 -0.0581 -0.0727 -0.0822
O3 -0.0668 -0.1445 0.0144
O4 0.0287 0.0303 -0.0861
Si5 0.1312 0.0520 0.0459
C6 0.0361 0.0850 0.2030
Cl7 0.1595 0.1328 0.3244
H8 -0.0716 -0.1152 -0.2892
H9 -0.2149 -0.1615 -0.1944
H10 -0.1821 0.0097 -0.2340
H11 0.2079 0.1715 0.0088
H12 0.2179 -0.0652 0.0627
H13 -0.0149 -0.0032 0.2403
H14 -0.0348 0.1670 0.1944